Conformers, calculated (isolated molecules, atoms numbered as in the SMILES, hydrogens last, ±0.004 eV)

**O/N=C(/CC(F)(F)F)c1ccncc1**

conformer: shape | energy above the lowest (eV)
1: H15-O1-N2-C3 -177°; N2-C3-C4-C5 111°; C3-C4-C5-F6 64°; N2-C3-C9-C10 130° | 0.000
2: H15-O1-N2-C3 -176°; N2-C3-C4-C5 -77°; C3-C4-C5-F6 64°; N2-C3-C9-C10 -40° | 0.053

**O/N=C(/CC(F)F)[C@H]1CO1**

1: H11-O1-N2-C3 178°; N2-C3-C4-C5 110°; C3-C4-C5-F6 -64°; N2-C3-C8-C9 119° | 0.000
2: H11-O1-N2-C3 178°; N2-C3-C4-C5 -67°; C3-C4-C5-F6 -65°; N2-C3-C8-C9 137° | 0.009
3: H11-O1-N2-C3 178°; N2-C3-C4-C5 83°; C3-C4-C5-F6 60°; N2-C3-C8-C9 116° | 0.060
4: H11-O1-N2-C3 178°; N2-C3-C4-C5 -89°; C3-C4-C5-F6 -60°; N2-C3-C8-C9 117° | 0.087
5: H11-O1-N2-C3 179°; N2-C3-C4-C5 102°; C3-C4-C5-F6 -63°; N2-C3-C8-C9 90° | 0.092

**O/N=C(\CC(F)F)[C@H]1CO1**

1: H11-O1-N2-C3 179°; N2-C3-C4-C5 79°; C3-C4-C5-F6 60°; N2-C3-C8-C9 37° | 0.000
2: H11-O1-N2-C3 -179°; N2-C3-C4-C5 175°; C3-C4-C5-F6 -66°; N2-C3-C8-C9 42° | 0.032
3: H11-O1-N2-C3 177°; N2-C3-C4-C5 77°; C3-C4-C5-F6 178°; N2-C3-C8-C9 -74° | 0.058
4: H11-O1-N2-C3 -180°; N2-C3-C4-C5 101°; C3-C4-C5-F6 -57°; N2-C3-C8-C9 40° | 0.065